Proton affinities (computed, isolated molecules, 298.15 K, ±0.5 kcal/mol)

O=C(O)CNc1ccco1:

ion formed: atom; proton affinity (kcal/mol)
O=C(O)C[NH2+]c1ccco1: N; 210.1
OC(=[OH+])CNc1ccco1: O; 199.3

CC(=O)Nc1ccnc(C#N)c1:

CC(=O)Nc1cc[nH+]c(C#N)c1: N; 217.7
CC(=[OH+])Nc1ccnc(C#N)c1: O; 197.2
CC(=O)Nc1ccnc(C#[NH+])c1: N; 196.0